## Electron affinities of radicals (calculated, gas phase, 298.15 K, machine-learned potential, ±0.03 eV)

radical: anion, electron affinity (eV)
CN(C)C1(C)CC1[NH]: CN(C)C1(C)CC1[NH-], 0.764
CN(C)C1(Cn2ccnn2)CCCC(C[O])C1: CN(C)C1(Cn2ccnn2)CCCC(C[O-])C1, 2.220
CN(C)C1(C(Cl)(C=N[O])Cc2nnsn2)COOC1: CN(C)C1(C(Cl)(C=N[O-])Cc2nnsn2)COOC1, 2.460